## Computed vibrations of CC(C)(C)[C@@H](CN)CCCl, C8H18ClN (isolated molecules, harmonic)

Harmonic vibrations (cm^-1): 42, 58, 103, 110, 205, 212, 234, 239, 260, 277, 298, 330, 340, 358, 391, 426, 448, 494, 541, 674, 773, 810, 862, 910, 944, 950, 955, 962, 968, 1026, 1028, 1051, 1073, 1103, 1133, 1156, 1196, 1220, 1266, 1278, 1284, 1320, 1338, 1349, 1367, 1402, 1404, 1407, 1430, 1435, 1473, 1488, 1492, 1497, 1500, 1512, 1518, 1525, 1526, 1658, 3001, 3024, 3028, 3030, 3033, 3036, 3072, 3096, 3099, 3100, 3103, 3104, 3110, 3114, 3123, 3181, 3490, 3577
Zero-point energy: 669.6 kJ/mol
Entropy at 298.15 K (vibrations below 60 cm^-1 counted as 60): 459.9 J/(mol K)
Rotational constants (GHz): 1.298, 0.779, 0.596